## Proton affinities, calculated (gas phase, 298.15 K, ±0.02 eV)

### C=Cc1nc(C(C)C)c[nH]1

ion formed,atom,proton affinity (eV)
C=Cc1[nH]cc(C(C)C)[nH+]1,N,10.127

### C=Cc1nc(C(N)=O)c[nH]1

ion formed,atom,proton affinity (eV)
C=Cc1[nH]cc(C(N)=O)[nH+]1,N,9.743
C=Cc1nc(C(N)=[OH+])c[nH]1,O,9.526

### C=Cc1nc(C)c[nH]1

ion formed,atom,proton affinity (eV)
C=Cc1[nH]cc(C)[nH+]1,N,10.079

### C=Cc1nc(C=O)c[nH]1

ion formed,atom,proton affinity (eV)
C=Cc1[nH]cc(C=O)[nH+]1,N,9.688
C=Cc1nc(C=[OH+])c[nH]1,O,9.176

### C=Cc1nc(CN)c[nH]1

ion formed,atom,proton affinity (eV)
C=Cc1[nH]cc(CN)[nH+]1,N,10.243
C=Cc1nc(C[NH3+])c[nH]1,N,9.963

### C=Cc1nc(CO)c[nH]1

ion formed,atom,proton affinity (eV)
C=Cc1[nH]cc(CO)[nH+]1,N,10.072